Conformers, computed (gas phase, atoms numbered as in the SMILES, hydrogens last, ±0.1 kcal/mol)

**ClC/C=N/C[C@H]1CO1**

conformer,shape,ΔE (kcal/mol)
1,Cl1-C2-C3-N4 -124°; C3-N4-C5-C6 111°; N4-C5-C6-C7 -148°,0.00
2,Cl1-C2-C3-N4 126°; C3-N4-C5-C6 -98°; N4-C5-C6-C7 -16°,0.12
3,Cl1-C2-C3-N4 127°; C3-N4-C5-C6 116°; N4-C5-C6-C7 -149°,0.52
4,Cl1-C2-C3-N4 -116°; C3-N4-C5-C6 -91°; N4-C5-C6-C7 -12°,0.60

**ClC/C=N\C[C@H]1CO1**

conformer,shape,ΔE (kcal/mol)
1,Cl1-C2-C3-N4 -129°; C3-N4-C5-C6 -83°; N4-C5-C6-C7 -19°,0.00
2,Cl1-C2-C3-N4 119°; C3-N4-C5-C6 91°; N4-C5-C6-C7 -148°,0.71
3,Cl1-C2-C3-N4 177°; C3-N4-C5-C6 97°; N4-C5-C6-C7 -150°,0.92
4,Cl1-C2-C3-N4 87°; C3-N4-C5-C6 -130°; N4-C5-C6-C7 97°,1.98

**O=C(O)[C@H](F)Cc1ccc(C(F)(F)F)cc1**

conformer,shape,ΔE (kcal/mol)
1,O1-C2-O3-H17 -179°; O1-C2-C4-F5 -178°; C2-C4-C6-C7 58°; C4-C6-C7-C8 -92°; C9-C10-C11-F12 -32°,0.00
2,O1-C2-O3-H17 0°; O1-C2-C4-F5 5°; C2-C4-C6-C7 51°; C4-C6-C7-C8 -106°; C9-C10-C11-F12 150°,0.75
3,O1-C2-O3-H17 1°; O1-C2-C4-F5 -168°; C2-C4-C6-C7 -173°; C4-C6-C7-C8 -83°; C9-C10-C11-F12 -50°,0.90
4,O1-C2-O3-H17 179°; O1-C2-C4-F5 -179°; C2-C4-C6-C7 -174°; C4-C6-C7-C8 -87°; C9-C10-C11-F12 -26°,0.98
5,O1-C2-O3-H17 1°; O1-C2-C4-F5 17°; C2-C4-C6-C7 -177°; C4-C6-C7-C8 97°; C9-C10-C11-F12 -82°,0.99

**C=C[C@H](N/C=C/C)[C@@H]1CO1**

conformer,shape,ΔE (kcal/mol)
1,C1-C2-C3-N4 -142°; C2-C3-N4-C5 76°; C3-N4-C5-C6 -13°; C2-C3-C8-C9 -103°,0.00
2,C1-C2-C3-N4 -117°; C2-C3-N4-C5 63°; C3-N4-C5-C6 -144°; C2-C3-C8-C9 151°,0.10
3,C1-C2-C3-N4 16°; C2-C3-N4-C5 73°; C3-N4-C5-C6 141°; C2-C3-C8-C9 -96°,0.58
4,C1-C2-C3-N4 -11°; C2-C3-N4-C5 154°; C3-N4-C5-C6 -10°; C2-C3-C8-C9 145°,0.62

**C=C[C@H](N/C=C\C)[C@H]1CO1**

conformer,shape,ΔE (kcal/mol)
1,C1-C2-C3-N4 -113°; C2-C3-N4-C5 65°; C3-N4-C5-C6 -144°; C2-C3-C8-C9 -20°,0.00
2,C1-C2-C3-N4 -8°; C2-C3-N4-C5 168°; C3-N4-C5-C6 145°; C2-C3-C8-C9 -141°,0.28
3,C1-C2-C3-N4 123°; C2-C3-N4-C5 -47°; C3-N4-C5-C6 -145°; C2-C3-C8-C9 98°,0.47
4,C1-C2-C3-N4 -120°; C2-C3-N4-C5 -65°; C3-N4-C5-C6 148°; C2-C3-C8-C9 -35°,0.80
5,C1-C2-C3-N4 11°; C2-C3-N4-C5 173°; C3-N4-C5-C6 -145°; C2-C3-C8-C9 -138°,1.02

**C=C[C@H](N/C=C\C)[C@@H]1CO1**

conformer,shape,ΔE (kcal/mol)
1,C1-C2-C3-N4 -117°; C2-C3-N4-C5 66°; C3-N4-C5-C6 -146°; C2-C3-C8-C9 152°,0.00
2,C1-C2-C3-N4 -127°; C2-C3-N4-C5 63°; C3-N4-C5-C6 143°; C2-C3-C8-C9 -103°,0.15
3,C1-C2-C3-N4 -126°; C2-C3-N4-C5 149°; C3-N4-C5-C6 147°; C2-C3-C8-C9 149°,0.54
4,C1-C2-C3-N4 14°; C2-C3-N4-C5 72°; C3-N4-C5-C6 152°; C2-C3-C8-C9 -97°,0.75
5,C1-C2-C3-N4 136°; C2-C3-N4-C5 -61°; C3-N4-C5-C6 -142°; C2-C3-C8-C9 -96°,0.85